Computed bond strengths (gas phase, 298.15 K, some bonds left out, machine-learned potential, ±0.02 eV)

**NC1CNC1=O**

bond,radicals formed,bond dissociation enthalpy (eV)
C-N,amino radical ([NH2]) + O=C1[CH]CN1,3.785
C-H,N[C]1CNC1=O + hydrogen atom ([H]),3.833
C-H,NC1[CH]NC1=O + hydrogen atom ([H]),4.246
N-H,[NH]C1CNC1=O + hydrogen atom ([H]),4.304

**NCC1NC(=O)C1S**

bond,radicals formed,bond dissociation enthalpy (eV)
C-S,NCC1[CH]C(=O)N1 + sulfanyl radical ([SH]),3.237
C-C,[CH2]N + O=C1N[CH]C1S,3.606
C-N,amino radical ([NH2]) + [CH2]C1NC(=O)C1S,3.733
S-H,NCC1NC(=O)C1[S] + hydrogen atom ([H]),3.748
C-H,N[CH]C1NC(=O)C1S + hydrogen atom ([H]),3.913
C-H,NCC1NC(=O)[C]1S + hydrogen atom ([H]),3.947
C-H,NC[C]1NC(=O)C1S + hydrogen atom ([H]),4.206
N-H,[NH]CC1NC(=O)C1S + hydrogen atom ([H]),4.348
N-H,NCC1[N]C(=O)C1S + hydrogen atom ([H]),4.666

**O=C(O)C1C(=O)NC1O**

bond,radicals formed,bond dissociation enthalpy (eV)
C-C,O=[C]O + O=C1[CH]C(O)N1,4.056
C-H,O=C(O)C1[C](O)NC1=O + hydrogen atom ([H]),4.318
C-H,O=C(O)[C]1C(=O)NC1O + hydrogen atom ([H]),4.401
C-O,O=C(O)C1[CH]NC1=O + hydroxyl radical ([OH]),4.423
O-H,[O]C1NC(=O)C1C(=O)O + hydrogen atom ([H]),4.716
C-O,O=[C]C1C(=O)NC1O + hydroxyl radical ([OH]),4.831
N-H,O=C(O)C1C(=O)[N]C1O + hydrogen atom ([H]),4.864
O-H,[O]C(=O)C1C(=O)NC1O + hydrogen atom ([H]),4.875

**O=C(O)CC1CC(=O)N1**

bond,radicals formed,bond dissociation enthalpy (eV)
C-C,[CH2]C(=O)O + O=C1C[CH]N1,3.760
C-C,O=[C]O + [CH2]C1CC(=O)N1,4.053
C-H,O=C(O)[CH]C1CC(=O)N1 + hydrogen atom ([H]),4.167
C-H,O=C(O)C[C]1CC(=O)N1 + hydrogen atom ([H]),4.229
C-H,O=C(O)CC1[CH]C(=O)N1 + hydrogen atom ([H]),4.398
N-H,O=C(O)CC1CC(=O)[N]1 + hydrogen atom ([H]),4.767
C-O,O=[C]CC1CC(=O)N1 + hydroxyl radical ([OH]),4.787
O-H,[O]C(=O)CC1CC(=O)N1 + hydrogen atom ([H]),4.821